## Enthalpies of isomers of C15H12N2O (computed, gas phase, 298.15 K, machine-learned potential, ±3 kJ/mol)

isomer: enthalpy above the lowest of these (kJ/mol)
Nc1ccc(-c2cc(-c3ccccc3)on2)cc1: 164
Nc1ccc(-c2cc(-c3ccccc3)no2)cc1: 163
O=Cc1nc2ccc(Cc3ccccc3)cc2[nH]1: 43
O=Cc1ccc2nc(Cc3ccccc3)[nH]c2c1: 27
CC(=O)Nc1ccc(-c2ccc(C#N)cc2)cc1: 24
CC(=O)Nc1cccc(-c2ccc(C#N)cc2)c1: 23
CC(=O)c1nc2ccc(-c3ccccc3)cc2[nH]1: 1
CC(=O)c1ccc2nc(-c3ccccc3)[nH]c2c1: 0